# Conformers of COC(=O)C(=O)Cc1ccccc1 (calculated, gas phase, atoms numbered as in the SMILES, hydrogens last, machine-learned potential, ±0.1 kcal/mol)

{"conformer": "1", "shape": "C1-O2-C3-O4 0°; O2-C3-C5-O6 -23°; C3-C5-C7-C8 -72°; C5-C7-C8-C9 -77°", "delta_e_kcal_per_mol": 0.00}
{"conformer": "2", "shape": "C1-O2-C3-O4 0°; O2-C3-C5-O6 1°; C3-C5-C7-C8 180°; C5-C7-C8-C9 -90°", "delta_e_kcal_per_mol": 1.31}